Bond dissociation enthalpies, computed (isolated molecules, 298.15 K, ±0.019 eV):

CCC(O)C(N)=O

bond,radicals formed,bond dissociation enthalpy (eV)
C-C,[CH3] + [CH2]C(O)C(N)=O,3.933
C-C,[CH2]C + NC(=O)[CH]O,3.291
C-O,CC[CH]C(N)=O + [OH],3.983
C-C,CC[CH]O + N[C]=O,3.719
C-N,CCC(O)[C]=O + [NH2],4.377
C-H,[CH2]CC(O)C(N)=O + [H],4.382
C-H,C[CH]C(O)C(N)=O + [H],4.307
C-H,CC[C](O)C(N)=O + [H],3.641
O-H,CCC([O])C(N)=O + [H],4.578
N-H,CCC(O)C([NH])=O + [H],4.909

CC(N)([SiH3])C#N

bond,radicals formed,bond dissociation enthalpy (eV)
C-C,[CH3] + N#C[C](N)[SiH3],3.017
C-N,C[C]([SiH3])C#N + [NH2],3.184
C-Si,C[C](N)C#N + [SiH3],2.856
C-C,C[C](N)[SiH3] + [C]#N,4.596
C-H,[CH2]C(N)([SiH3])C#N + [H],4.363
N-H,CC([NH])([SiH3])C#N + [H],4.269
Si-H,CC(N)([SiH2])C#N + [H],4.035

C#CCC(N)CC(N)=O

bond,radicals formed,bond dissociation enthalpy (eV)
C-C,[C]#C + [CH2]C(N)CC(N)=O,5.500
C-C,C#C[CH2] + N[CH]CC(N)=O,3.172
C-N,C#CC[CH]CC(N)=O + [NH2],3.878
C-C,C#CC[CH]N + [CH2]C(N)=O,3.580
C-C,C#CCC([CH2])N + N[C]=O,3.901
C-N,C#CCC(N)C[C]=O + [NH2],4.353
C-H,[C]#CCC(N)CC(N)=O + [H],5.778
C-H,C#C[CH]C(N)CC(N)=O + [H],3.906
C-H,C#CC[C](N)CC(N)=O + [H],4.006
N-H,C#CCC([NH])CC(N)=O + [H],4.387
C-H,C#CCC(N)[CH]C(N)=O + [H],4.183
N-H,C#CCC(N)CC([NH])=O + [H],4.944

C#CC=CCOC

bond,radicals formed,bond dissociation enthalpy (eV)
C-C,[C]#C + [CH]=CCOC,6.015
C-C,[CH]=CC#C + [CH2]OC,4.322
C-O,C#CC=C[CH2] + C[O],2.878
C-O,C#CC=CC[O] + [CH3],3.645
C-H,[C]#CC=CCOC + [H],5.639
C-H,C#C[C]=CCOC + [H],4.421
C-H,C#CC=[C]COC + [H],4.826
C-H,C#CC=C[CH]OC + [H],3.320
C-H,C#CC=CCO[CH2] + [H],4.190

CCCCC(C)C#N

bond,radicals formed,bond dissociation enthalpy (eV)
C-C,[CH3] + [CH2]CCC(C)C#N,3.887
C-C,[CH2]C + [CH2]CC(C)C#N,3.857
C-C,[CH2]CC + [CH2]C(C)C#N,3.949
C-C,[CH2]CCC + C[CH]C#N,3.540
C-C,CCCC[CH]C#N + [CH3],3.558
C-C,C[CH]CCCC + [C]#N,5.208
C-H,[CH2]CCCC(C)C#N + [H],4.404
C-H,C[CH]CCC(C)C#N + [H],4.271
C-H,CC[CH]CC(C)C#N + [H],4.315
C-H,CCC[CH]C(C)C#N + [H],4.353
C-H,CCCC[C](C)C#N + [H],3.906
C-H,[CH2]C(C#N)CCCC + [H],4.471

CC(C)(O)CS

bond,radicals formed,bond dissociation enthalpy (eV)
C-C,[CH3] + C[C](O)CS,3.699
C-O,C[C](C)CS + [OH],4.158
C-C,C[C](C)O + [CH2]S,3.528
C-S,[CH2]C(C)(C)O + [SH],3.348
C-H,[CH2]C(C)(O)CS + [H],4.442
O-H,CC(C)([O])CS + [H],4.675
C-H,CC(C)(O)[CH]S + [H],4.156
S-H,CC(C)(O)C[S] + [H],3.764